## Computed effects of one substituent (gas phase, 298.15 K, ±2 kJ/mol)

### Bond dissociation enthalpy

substituent      molecule                       product                                bond dissociation enthalpy (kJ/mol)
benzyl           CC(=O)Nc1cccc(Cc2ccccc2)c1     CC(=O)Nc1c[c]cc(Cc2ccccc2)c1 + [H]     470.2
dimethylamino    CC(=O)Nc1cccc(N(C)C)c1         CC(=O)Nc1c[c]cc(N(C)C)c1 + [H]         470.2
tert-butyl       CC(=O)Nc1cccc(C(C)(C)C)c1      CC(=O)Nc1c[c]cc(C(C)(C)C)c1 + [H]      470.6
aminomethyl      CC(=O)Nc1cccc(CN)c1            CC(=O)Nc1c[c]cc(CN)c1 + [H]            470.7
hydroxymethyl    CC(=O)Nc1cccc(CO)c1            CC(=O)Nc1c[c]cc(CO)c1 + [H]            471.0
isopropyl        CC(=O)Nc1cccc(C(C)C)c1         CC(=O)Nc1c[c]cc(C(C)C)c1 + [H]         471.0
methyl           CC(=O)Nc1cccc(C)c1             CC(=O)Nc1c[c]cc(C)c1 + [H]             471.2
amino            CC(=O)Nc1cccc(N)c1             CC(=O)Nc1c[c]cc(N)c1 + [H]             471.2
ethyl            CCc1cccc(NC(C)=O)c1            CCc1c[c]cc(NC(C)=O)c1 + [H]            471.3
bromo            CC(=O)Nc1cccc(Br)c1            CC(=O)Nc1c[c]cc(Br)c1 + [H]            471.4
phenyl           CC(=O)Nc1cccc(-c2ccccc2)c1     CC(=O)Nc1c[c]cc(-c2ccccc2)c1 + [H]     471.5
methylthio       CSc1cccc(NC(C)=O)c1            CSc1c[c]cc(NC(C)=O)c1 + [H]            471.7
acetamido        CC(=O)Nc1cccc(NC(C)=O)c1       CC(=O)Nc1c[c]cc(NC(C)=O)c1 + [H]       471.8
methoxy          COc1cccc(NC(C)=O)c1            COc1c[c]cc(NC(C)=O)c1 + [H]            471.9
chloro           CC(=O)Nc1cccc(Cl)c1            CC(=O)Nc1c[c]cc(Cl)c1 + [H]            472.0
acetyl           CC(=O)Nc1cccc(C(C)=O)c1        CC(=O)Nc1c[c]cc(C(C)=O)c1 + [H]        472.0
vinyl            C=Cc1cccc(NC(C)=O)c1           C=Cc1c[c]cc(NC(C)=O)c1 + [H]           472.2
methoxycarbonyl  COC(=O)c1cccc(NC(C)=O)c1       COC(=O)c1c[c]cc(NC(C)=O)c1 + [H]       472.2
ethynyl          C#Cc1cccc(NC(C)=O)c1           C#Cc1c[c]cc(NC(C)=O)c1 + [H]           472.2
mercapto         CC(=O)Nc1cccc(S)c1             CC(=O)Nc1c[c]cc(S)c1 + [H]             472.3
hydroxy          CC(=O)Nc1cccc(O)c1             CC(=O)Nc1c[c]cc(O)c1 + [H]             472.3
carbamoyl        CC(=O)Nc1cccc(C(N)=O)c1        CC(=O)Nc1c[c]cc(C(N)=O)c1 + [H]        472.5
cyclopropyl      CC(=O)Nc1cccc(C2CC2)c1         CC(=O)Nc1c[c]cc(C2CC2)c1 + [H]         472.5
carboxy          CC(=O)Nc1cccc(C(=O)O)c1        CC(=O)Nc1c[c]cc(C(=O)O)c1 + [H]        472.7
formyl           CC(=O)Nc1cccc(C=O)c1           CC(=O)Nc1c[c]cc(C=O)c1 + [H]           472.7
acetoxy          CC(=O)Nc1cccc(OC(C)=O)c1       CC(=O)Nc1c[c]cc(OC(C)=O)c1 + [H]       473.0
methylsulfonyl   CC(=O)Nc1cccc(S(C)(=O)=O)c1    CC(=O)Nc1c[c]cc(S(C)(=O)=O)c1 + [H]    473.0
fluoro           CC(=O)Nc1cccc(F)c1             CC(=O)Nc1c[c]cc(F)c1 + [H]             473.5
trifluoromethyl  CC(=O)Nc1cccc(C(F)(F)F)c1      CC(=O)Nc1c[c]cc(C(F)(F)F)c1 + [H]      473.7
cyano            CC(=O)Nc1cccc(C#N)c1           CC(=O)Nc1c[c]cc(C#N)c1 + [H]           474.0
nitro            CC(=O)Nc1cccc([N+](=O)[O-])c1  CC(=O)Nc1c[c]cc([N+](=O)[O-])c1 + [H]  474.3

### Deprotonation enthalpy

substituent    molecule                    product                        deprotonation enthalpy (kJ/mol)
nitro          C=CCNC(C(=O)O)[N+](=O)[O-]  C=CCNC(C(=O)[O-])[N+](=O)[O-]  1363.5
4-pyridyl      C=CCNC(C(=O)O)c1ccncc1      C=CCNC(C(=O)[O-])c1ccncc1      1380.6
mercapto       C=CCNC(S)C(=O)O             C=CCNC(S)C(=O)[O-]             1396.0
propynyl       C=CCNC(C#CC)C(=O)O          C=CCNC(C#CC)C(=O)[O-]          1411.3
dimethylamino  C=CCNC(C(=O)O)N(C)C         C=CCNC(C(=O)[O-])N(C)C         1419.1
H              C=CCNCC(=O)O                C=CCNCC(=O)[O-]                1420.6

### Hydration of the carbonyl group with O

substituent             molecule                         product                            reaction enthalpy (kJ/mol)
nitro                   O=C(CCO)C[N+](=O)[O-]            O=[N+]([O-])CC(O)(O)CCO            -43.0
carboxy                 O=C(O)CC(=O)CCO                  O=C(O)CC(O)(O)CCO                  -38.5
peroxycarboxy           O=C(CCO)CC(=O)OO                 O=C(CC(O)(O)CCO)OO                 -37.0
cyano                   N#CCC(=O)CCO                     N#CCC(O)(O)CCO                     -36.1
mercapto                O=C(CS)CCO                       OCCC(O)(O)CS                       -36.0
amino                   NCC(=O)CCO                       NCC(O)(O)CCO                       -34.4
chloro                  O=C(CCl)CCO                      OCCC(O)(O)CCl                      -34.4
bromo                   O=C(CBr)CCO                      OCCC(O)(O)CBr                      -34.1
methylsulfonyl          CS(=O)(=O)CC(=O)CCO              CS(=O)(=O)CC(O)(O)CCO              -33.8
difluoromethyl          O=C(CCO)CC(F)F                   OCCC(O)(O)CC(F)F                   -33.5
4-nitrophenyl           O=C(CCO)Cc1ccc([N+](=O)[O-])cc1  O=[N+]([O-])c1ccc(CC(O)(O)CCO)cc1  -32.7
methoxymethyl           COCCC(=O)CCO                     COCCC(O)(O)CCO                     -31.6
fluoro                  O=C(CF)CCO                       OCCC(O)(O)CF                       -31.6
acetamido               CC(=O)NCC(=O)CCO                 CC(=O)NCC(O)(O)CCO                 -29.9
ethynyl                 C#CCC(=O)CCO                     C#CCC(O)(O)CCO                     -29.7
methoxy                 COCC(=O)CCO                      COCC(O)(O)CCO                      -29.3
carbamoyl               NC(=O)CC(=O)CCO                  NC(=O)CC(O)(O)CCO                  -29.3
trifluoromethyl         O=C(CCO)CC(F)(F)F                OCCC(O)(O)CC(F)(F)F                -29.1
methylsulfinyl          CS(=O)CC(=O)CCO                  CS(=O)CC(O)(O)CCO                  -28.2
dimethylphosphoryl      CP(C)(=O)CC(=O)CCO               CP(C)(=O)CC(O)(O)CCO               -27.0
4-methoxyphenyl         COc1ccc(CC(=O)CCO)cc1            COc1ccc(CC(O)(O)CCO)cc1            -26.9
vinyl                   C=CCC(=O)CCO                     C=CCC(O)(O)CCO                     -26.9
phenoxy                 O=C(CCO)COc1ccccc1               OCCC(O)(O)COc1ccccc1               -26.8
propargyl               C#CCCC(=O)CCO                    C#CCCC(O)(O)CCO                    -26.0
dimethoxyphosphoryloxy  COP(=O)(OC)OCC(=O)CCO            COP(=O)(OC)OCC(O)(O)CCO            -25.6
cyclopropyl             O=C(CCO)CC1CC1                   OCCC(O)(O)CC1CC1                   -25.3
phenyl                  O=C(CCO)Cc1ccccc1                OCCC(O)(O)Cc1ccccc1                -25.1
aminomethyl             NCCC(=O)CCO                      NCCC(O)(O)CCO                      -23.7
dimethylphosphino       CP(C)CC(=O)CCO                   CP(C)CC(O)(O)CCO                   -22.8
H                       CC(=O)CCO                        CC(O)(O)CCO                        -22.7
acetoxy                 CC(=O)OCC(=O)CCO                 CC(=O)OCC(O)(O)CCO                 -21.4
chloromethyl            O=C(CCO)CCCl                     OCCC(O)(O)CCCl                     -20.8
allyl                   C=CCCC(=O)CCO                    C=CCCC(O)(O)CCO                    -20.7
benzyl                  O=C(CCO)CCc1ccccc1               OCCC(O)(O)CCc1ccccc1               -20.3
ethyl                   CCCC(=O)CCO                      CCCC(O)(O)CCO                      -20.2
methylthio              CSCC(=O)CCO                      CSCC(O)(O)CCO                      -18.5
silyl                   O=C(C[SiH3])CCO                  OCCC(O)(O)C[SiH3]                  -17.9
dihydroxyboryl          O=C(CCO)CB(O)O                   OCCC(O)(O)CB(O)O                   -17.2
isopropyl               CC(C)CC(=O)CCO                   CC(C)CC(O)(O)CCO                   -12.2
tert-butyl              CC(C)(C)CC(=O)CCO                CC(C)(C)CC(O)(O)CCO                -7.5